Conformers, computed (gas phase, atoms numbered as in the SMILES, hydrogens last, ±0.1 kcal/mol):

C#CCCN(C)/C=C/C(C)=O

conformer	shape	ΔE (kcal/mol)
1	C2-C3-C4-N5 -61°; C3-C4-N5-C6 -68°; C4-N5-C7-C8 -166°; C7-C8-C9-C10 -179°	0.00
2	C2-C3-C4-N5 179°; C3-C4-N5-C6 -73°; C4-N5-C7-C8 -163°; C7-C8-C9-C10 -178°	0.05
3	C2-C3-C4-N5 -65°; C3-C4-N5-C6 84°; C4-N5-C7-C8 169°; C7-C8-C9-C10 178°	0.13
4	C2-C3-C4-N5 62°; C3-C4-N5-C6 68°; C4-N5-C7-C8 165°; C7-C8-C9-C10 1°	0.57
5	C2-C3-C4-N5 180°; C3-C4-N5-C6 -71°; C4-N5-C7-C8 -161°; C7-C8-C9-C10 0°	0.82

C#CCCN(C)/C=C\C(C)=O

conformer	shape	ΔE (kcal/mol)
1	C2-C3-C4-N5 -61°; C3-C4-N5-C6 105°; C4-N5-C7-C8 -14°; C7-C8-C9-C10 170°	0.00
2	C2-C3-C4-N5 61°; C3-C4-N5-C6 -104°; C4-N5-C7-C8 12°; C7-C8-C9-C10 -172°	0.05
3	C2-C3-C4-N5 61°; C3-C4-N5-C6 -105°; C4-N5-C7-C8 14°; C7-C8-C9-C10 -171°	0.34
4	C2-C3-C4-N5 64°; C3-C4-N5-C6 80°; C4-N5-C7-C8 165°; C7-C8-C9-C10 172°	0.95
5	C2-C3-C4-N5 -179°; C3-C4-N5-C6 75°; C4-N5-C7-C8 180°; C7-C8-C9-C10 -168°	1.34

C#CCCN(C)/C=C\C(F)F

conformer	shape	ΔE (kcal/mol)
1	C2-C3-C4-N5 179°; C3-C4-N5-C6 -73°; C4-N5-C7-C8 -160°; C7-C8-C9-F10 157°	0.00
2	C2-C3-C4-N5 -60°; C3-C4-N5-C6 -66°; C4-N5-C7-C8 -164°; C7-C8-C9-F10 155°	0.03
3	C2-C3-C4-N5 68°; C3-C4-N5-C6 -85°; C4-N5-C7-C8 -162°; C7-C8-C9-F10 152°	0.30
4	C2-C3-C4-N5 173°; C3-C4-N5-C6 77°; C4-N5-C7-C8 -13°; C7-C8-C9-F10 -78°	0.43
5	C2-C3-C4-N5 -180°; C3-C4-N5-C6 72°; C4-N5-C7-C8 156°; C7-C8-C9-F10 160°	0.63

C#CCCN(C)/C=C/C1CCC1

conformer	shape	ΔE (kcal/mol)
1	C2-C3-C4-N5 -179°; C3-C4-N5-C6 -68°; C4-N5-C7-C8 -148°; C7-C8-C9-C10 -130°	0.00
2	C2-C3-C4-N5 -74°; C3-C4-N5-C6 73°; C4-N5-C7-C8 151°; C7-C8-C9-C10 -126°	0.81
3	C2-C3-C4-N5 -177°; C3-C4-N5-C6 -73°; C4-N5-C7-C8 10°; C7-C8-C9-C10 -125°	0.83
4	C2-C3-C4-N5 178°; C3-C4-N5-C6 69°; C4-N5-C7-C8 149°; C7-C8-C9-C10 -127°	1.38
5	C2-C3-C4-N5 -179°; C3-C4-N5-C6 -69°; C4-N5-C7-C8 -148°; C7-C8-C9-C10 -66°	2.16

C#CCCN(C)/C=C\Cc1ccccc1

conformer	shape	ΔE (kcal/mol)
1	C2-C3-C4-N5 -179°; C3-C4-N5-C6 -74°; C4-N5-C7-C8 51°; C7-C8-C9-C10 -95°; C8-C9-C10-C11 157°	0.00
2	C2-C3-C4-N5 -178°; C3-C4-N5-C6 75°; C4-N5-C7-C8 146°; C7-C8-C9-C10 -66°; C8-C9-C10-C11 161°	0.32
3	C2-C3-C4-N5 -169°; C3-C4-N5-C6 -76°; C4-N5-C7-C8 16°; C7-C8-C9-C10 -134°; C8-C9-C10-C11 -71°	0.56
4	C2-C3-C4-N5 76°; C3-C4-N5-C6 -79°; C4-N5-C7-C8 40°; C7-C8-C9-C10 -90°; C8-C9-C10-C11 143°	0.62

C#CCCN(C)/C=C/Cl

conformer	shape	ΔE (kcal/mol)
1	C2-C3-C4-N5 -180°; C3-C4-N5-C6 -69°; C4-N5-C7-C8 -149°	0.00
2	C2-C3-C4-N5 -65°; C3-C4-N5-C6 -64°; C4-N5-C7-C8 -153°	0.51
3	C2-C3-C4-N5 72°; C3-C4-N5-C6 -75°; C4-N5-C7-C8 -151°	0.57
4	C2-C3-C4-N5 -177°; C3-C4-N5-C6 -72°; C4-N5-C7-C8 8°	0.95
5	C2-C3-C4-N5 74°; C3-C4-N5-C6 -79°; C4-N5-C7-C8 7°	1.58